# Heats of reaction, calculated (gas phase, 298.15 K, ±0.8 kcal/mol)

reaction: reaction enthalpy (kcal/mol)
CC(=O)Oc1cnccc1CN + ClCl -> NCc1ccncc1OC(=O)CCl + Cl: -22.5
CC(=O)Oc1cnccc1CN + ClCl -> CC(=O)Oc1cncc(Cl)c1CN + Cl: -29.1